Enthalpies of isomers, computed (gas phase, 298.15 K)

C5H9FN2O3 (±0.02 eV):

{"isomer": "CC(=O)NN[C@H](CF)C(=O)O", "delta_h_relative_to_the_lowest_isomer_listed_ev": 1.254}
{"isomer": "COC(=O)[C@H](N)C(=O)NCF", "delta_h_relative_to_the_lowest_isomer_listed_ev": 0.642}
{"isomer": "COC(=O)CNC(=O)NCF", "delta_h_relative_to_the_lowest_isomer_listed_ev": 0.346}
{"isomer": "CC(=O)NCOC(=O)NCF", "delta_h_relative_to_the_lowest_isomer_listed_ev": 0.000}

C9H14O4 (±0.01 eV):

{"isomer": "COC[C@H]1CC[C@@H](C(=O)OC)C1=O", "delta_h_relative_to_the_lowest_isomer_listed_ev": 0.038}
{"isomer": "COC[C@H]1CC[C@H](C(=O)OC)C1=O", "delta_h_relative_to_the_lowest_isomer_listed_ev": 0.000}